Geometry (computed, gas phase, Å, at the energy minimum)

20
C7H10O3
H -0.6586 -2.0984 -1.0436
H 0.5642 -0.7057 1.6894
C -1.2797 -0.2966 1.4153
H 1.3062 -1.1781 -2.0051
H -1.4858 0.6265 1.9450
H -3.4163 -0.5961 0.8895
H 1.5934 1.2680 -2.1647
H 0.2236 1.5476 -1.1076
C -0.4639 -1.0421 -0.9064
C -2.4235 -1.0035 0.7785
O 1.9485 0.4803 0.9463
C 0.6466 -0.5304 -1.4425
C 1.0819 0.8946 -1.2804
H -1.7628 0.6725 -0.5130
C 1.9858 1.0978 -0.0888
H 3.3554 2.1984 0.5346
O 2.8529 2.1055 -0.2852
H -2.3545 -2.0818 0.7718
C -1.4328 -0.2698 -0.0941
O -0.2805 -1.0890 1.9611
SMILES: O=C(O)C/C=C\[C@H]1C[C@H]1O

20
C7H10O3
H 0.7749 2.3083 -0.1457
H 3.2767 -0.4452 -0.7203
C -1.0162 1.3545 -0.6289
O 1.7100 -1.8353 0.8719
H 1.4532 0.0719 1.7103
H 3.0567 1.1549 0.1403
H -3.0502 -0.7880 1.8375
C 1.6820 -0.4483 0.7869
H -1.2365 -0.5349 -1.6506
H 0.7895 -2.1218 0.8789
C 2.6308 0.2061 -0.1525
H -2.7560 0.3346 -1.3692
O -1.2737 -1.6070 0.6951
C 0.3045 1.3696 -0.4161
C 1.1573 0.1701 -0.4865
C -1.7826 0.0922 -0.9503
C -1.9768 -0.7037 0.3133
O -3.0302 -0.2660 1.0250
H -1.5880 2.2658 -0.5241
H 0.8745 -0.5780 -1.2149
SMILES: O=C(O)C/C=C\[C@H]1C[C@@H]1O

22
C7H12O2Si
Si -0.2056 1.4750 2.1226
C 2.0155 -0.2792 1.3775
O -2.1682 0.6565 -3.4835
C 0.1149 -0.7700 -0.9953
H 1.0954 -0.3886 -1.2504
H 2.9397 -0.6577 1.7866
C -1.0487 0.5870 -2.7331
H 0.2403 2.5261 3.0608
C 0.8694 -0.0208 2.3383
H 1.0633 -0.3092 3.3647
H -1.8830 -1.0877 -1.7256
C 0.8328 -1.1891 1.3617
C -0.9067 -0.7659 -2.0852
O -0.2741 1.5008 -2.6372
H -0.1081 1.9890 0.7439
H -1.6200 1.1631 2.4214
H 2.1330 0.4117 0.5547
C -0.1376 -1.1952 0.2421
H -0.6277 -1.4555 -2.8875
H 0.9757 -2.1543 1.8317
H -2.1703 1.5353 -3.8833
H -1.1301 -1.5714 0.4750
SMILES: O=C(O)C/C=C/[C@H]1C[C@H]1[SiH3]

22
C7H12O2Si
O 3.8809 -0.2029 0.9198
H -0.2031 -2.2882 0.4444
H -2.0800 -0.9996 1.4510
C 3.3461 0.4289 0.0489
C -2.2674 -0.9208 -0.7358
H 4.6045 1.8035 0.1472
H -2.3797 -1.9940 -0.7833
H 2.1204 -1.9850 0.1562
H -2.1405 2.0499 2.0664
C 1.4559 -1.1885 -0.1493
C -0.9251 -0.3921 -0.3173
H -0.6200 0.5318 -0.7894
C -2.1174 -0.2949 0.6286
H -2.8072 -0.3730 -1.4948
H -4.2816 1.2697 1.3185
C 0.1405 -1.3526 0.0143
H 1.4548 0.8844 -0.7748
O 3.8145 1.6218 -0.3770
H -2.7158 2.1717 -0.2673
H 2.4528 -0.1605 -1.7490
C 2.1180 0.0232 -0.7235
Si -2.8505 1.3671 0.9665
SMILES: O=C(O)C/C=C\[C@H]1C[C@@H]1[SiH3]

15
C6H7BrO
C -1.5205 -0.9483 -1.6533
H 1.0116 1.7737 -0.1630
C -0.4948 -0.3250 -1.0810
H -0.1636 2.3333 1.1147
H -1.6220 0.3667 0.6300
H 0.1107 0.1394 2.3227
H -2.5018 -1.0262 -1.2104
H 0.4572 -0.2880 -1.5952
O 2.2341 -1.2657 1.8430
C 0.2559 1.5073 0.5632
C -0.6191 0.3451 0.2271
H 2.0959 -0.4678 0.0056
Br -1.3853 -1.7834 -3.3325
C 0.4595 0.2075 1.3033
C 1.6822 -0.5686 1.0259
SMILES: O=C[C@H]1C[C@H]1/C=C/Br

15
C6H7BrO
H -1.0085 2.9832 -0.5969
H 0.1341 -2.3295 -1.7630
C -0.2253 -0.3144 0.0655
H 0.4292 0.0631 2.1430
O -2.4141 1.6442 -0.0823
Br 2.5762 -2.9304 -1.6959
C 1.0095 -2.0017 -1.2239
C 0.9998 -1.0375 -0.3087
C -1.2611 2.0055 -0.1550
C -0.1224 1.1906 0.3166
H 1.9196 -0.7626 0.1951
C -0.3789 0.2235 1.4456
H 0.8586 1.6344 0.2346
H -1.1396 -0.6112 -0.4304
H -1.3772 0.2430 1.8556
SMILES: O=C[C@H]1C[C@@H]1/C=C/Br